Calculated enthalpies of homolysis (isolated molecules, 298.15 K, some bonds left out, from a machine-learned potential, ±0.02 eV)

C=C(C)CC(=O)CC(O)CO

{"bond": "C-C", "radicals_formed": "C=[C]CC(=O)CC(O)CO + methyl radical ([CH3])", "enthalpy_of_homolysis_ev": 4.289}
{"bond": "C-C", "radicals_formed": "C=[C]C + [CH2]C(=O)CC(O)CO", "enthalpy_of_homolysis_ev": 3.965}
{"bond": "C-C", "radicals_formed": "[CH2]C(=C)C + O=[C]CC(O)CO", "enthalpy_of_homolysis_ev": 3.077}
{"bond": "C-C", "radicals_formed": "C=C(C)C[C]=O + [CH2]C(O)CO", "enthalpy_of_homolysis_ev": 3.711}
{"bond": "C-C", "radicals_formed": "[CH2]C(=O)CC(=C)C + O[CH]CO", "enthalpy_of_homolysis_ev": 3.559}
{"bond": "C-O", "radicals_formed": "C=C(C)CC(=O)C[CH]CO + hydroxyl radical ([OH])", "enthalpy_of_homolysis_ev": 4.183}
{"bond": "C-C", "radicals_formed": "C=C(C)CC(=O)C[CH]O + [CH2]O", "enthalpy_of_homolysis_ev": 3.650}
{"bond": "C-O", "radicals_formed": "[CH2]C(O)CC(=O)CC(=C)C + hydroxyl radical ([OH])", "enthalpy_of_homolysis_ev": 4.178}
{"bond": "C-H", "radicals_formed": "[CH]=C(C)CC(=O)CC(O)CO + hydrogen atom ([H])", "enthalpy_of_homolysis_ev": 4.858}
{"bond": "C-H", "radicals_formed": "[CH2]C(=C)CC(=O)CC(O)CO + hydrogen atom ([H])", "enthalpy_of_homolysis_ev": 3.844}
{"bond": "C-H", "radicals_formed": "C=C(C)[CH]C(=O)CC(O)CO + hydrogen atom ([H])", "enthalpy_of_homolysis_ev": 3.609}
{"bond": "C-H", "radicals_formed": "C=C(C)CC(=O)[CH]C(O)CO + hydrogen atom ([H])", "enthalpy_of_homolysis_ev": 3.996}
{"bond": "C-H", "radicals_formed": "C=C(C)CC(=O)C[C](O)CO + hydrogen atom ([H])", "enthalpy_of_homolysis_ev": 4.056}
{"bond": "O-H", "radicals_formed": "C=C(C)CC(=O)CC([O])CO + hydrogen atom ([H])", "enthalpy_of_homolysis_ev": 4.660}
{"bond": "C-H", "radicals_formed": "C=C(C)CC(=O)CC(O)[CH]O + hydrogen atom ([H])", "enthalpy_of_homolysis_ev": 4.071}
{"bond": "O-H", "radicals_formed": "C=C(C)CC(=O)CC(O)C[O] + hydrogen atom ([H])", "enthalpy_of_homolysis_ev": 4.587}

C=C(C)CC(=O)CC(O)c1ccc(C#N)cc1

{"bond": "C-C", "radicals_formed": "C=[C]CC(=O)CC(O)c1ccc(C#N)cc1 + methyl radical ([CH3])", "enthalpy_of_homolysis_ev": 4.365}
{"bond": "C-C", "radicals_formed": "C=[C]C + [CH2]C(=O)CC(O)c1ccc(C#N)cc1", "enthalpy_of_homolysis_ev": 4.031}
{"bond": "C-C", "radicals_formed": "[CH2]C(=C)C + N#Cc1ccc(C(O)C[C]=O)cc1", "enthalpy_of_homolysis_ev": 3.154}
{"bond": "C-C", "radicals_formed": "C=C(C)C[C]=O + [CH2]C(O)c1ccc(C#N)cc1", "enthalpy_of_homolysis_ev": 3.799}
{"bond": "C-C", "radicals_formed": "[CH2]C(=O)CC(=C)C + N#Cc1ccc([CH]O)cc1", "enthalpy_of_homolysis_ev": 3.053}
{"bond": "C-O", "radicals_formed": "C=C(C)CC(=O)C[CH]c1ccc(C#N)cc1 + hydroxyl radical ([OH])", "enthalpy_of_homolysis_ev": 3.705}
{"bond": "C-C", "radicals_formed": "C=C(C)CC(=O)C[CH]O + N#Cc1cc[c]cc1", "enthalpy_of_homolysis_ev": 4.335}
{"bond": "C-C", "radicals_formed": "C=C(C)CC(=O)CC(O)c1cc[c]cc1 + [C]#N", "enthalpy_of_homolysis_ev": 5.807}
{"bond": "C-H", "radicals_formed": "[CH]=C(C)CC(=O)CC(O)c1ccc(C#N)cc1 + hydrogen atom ([H])", "enthalpy_of_homolysis_ev": 4.871}
{"bond": "C-H", "radicals_formed": "[CH2]C(=C)CC(=O)CC(O)c1ccc(C#N)cc1 + hydrogen atom ([H])", "enthalpy_of_homolysis_ev": 3.845}
{"bond": "C-H", "radicals_formed": "C=C(C)[CH]C(=O)CC(O)c1ccc(C#N)cc1 + hydrogen atom ([H])", "enthalpy_of_homolysis_ev": 3.669}
{"bond": "C-H", "radicals_formed": "C=C(C)CC(=O)[CH]C(O)c1ccc(C#N)cc1 + hydrogen atom ([H])", "enthalpy_of_homolysis_ev": 4.083}
{"bond": "O-H", "radicals_formed": "C=C(C)CC(=O)CC([O])c1ccc(C#N)cc1 + hydrogen atom ([H])", "enthalpy_of_homolysis_ev": 4.662}
{"bond": "C-H", "radicals_formed": "C=C(C)CC(=O)CC(O)c1[c]cc(C#N)cc1 + hydrogen atom ([H])", "enthalpy_of_homolysis_ev": 4.861}
{"bond": "C-H", "radicals_formed": "C=C(C)CC(=O)CC(O)c1c[c]c(C#N)cc1 + hydrogen atom ([H])", "enthalpy_of_homolysis_ev": 4.936}

C=C(C)CC(=O)CCO

{"bond": "C-C", "radicals_formed": "C=[C]CC(=O)CCO + methyl radical ([CH3])", "enthalpy_of_homolysis_ev": 4.361}
{"bond": "C-C", "radicals_formed": "C=[C]C + [CH2]C(=O)CCO", "enthalpy_of_homolysis_ev": 4.020}
{"bond": "C-C", "radicals_formed": "[CH2]C(=C)C + O=[C]CCO", "enthalpy_of_homolysis_ev": 3.113}
{"bond": "C-C", "radicals_formed": "C=C(C)C[C]=O + [CH2]CO", "enthalpy_of_homolysis_ev": 3.741}
{"bond": "C-C", "radicals_formed": "[CH2]C(=O)CC(=C)C + [CH2]O", "enthalpy_of_homolysis_ev": 3.611}
{"bond": "C-O", "radicals_formed": "[CH2]CC(=O)CC(=C)C + hydroxyl radical ([OH])", "enthalpy_of_homolysis_ev": 4.173}
{"bond": "C-H", "radicals_formed": "[CH]=C(C)CC(=O)CCO + hydrogen atom ([H])", "enthalpy_of_homolysis_ev": 4.869}
{"bond": "C-H", "radicals_formed": "[CH2]C(=C)CC(=O)CCO + hydrogen atom ([H])", "enthalpy_of_homolysis_ev": 3.847}
{"bond": "C-H", "radicals_formed": "C=C(C)[CH]C(=O)CCO + hydrogen atom ([H])", "enthalpy_of_homolysis_ev": 3.584}
{"bond": "C-H", "radicals_formed": "C=C(C)CC(=O)[CH]CO + hydrogen atom ([H])", "enthalpy_of_homolysis_ev": 4.061}
{"bond": "C-H", "radicals_formed": "C=C(C)CC(=O)C[CH]O + hydrogen atom ([H])", "enthalpy_of_homolysis_ev": 4.106}
{"bond": "O-H", "radicals_formed": "C=C(C)CC(=O)CC[O] + hydrogen atom ([H])", "enthalpy_of_homolysis_ev": 4.657}

C=CC(O)CC(=O)CC1CO1

{"bond": "C-C", "radicals_formed": "vinyl radical ([CH]=C) + O=C(C[CH]O)CC1CO1", "enthalpy_of_homolysis_ev": 4.196}
{"bond": "C-O", "radicals_formed": "C=C[CH]CC(=O)CC1CO1 + hydroxyl radical ([OH])", "enthalpy_of_homolysis_ev": 3.622}
{"bond": "C-C", "radicals_formed": "C=C[CH]O + [CH2]C(=O)CC1CO1", "enthalpy_of_homolysis_ev": 2.921}
{"bond": "C-C", "radicals_formed": "[CH2]C(O)C=C + O=[C]CC1CO1", "enthalpy_of_homolysis_ev": 3.794}
{"bond": "C-C", "radicals_formed": "C=CC(O)C[C]=O + [CH2]C1CO1", "enthalpy_of_homolysis_ev": 3.575}
{"bond": "C-C", "radicals_formed": "[CH2]C(=O)CC(O)C=C + [CH]1CO1", "enthalpy_of_homolysis_ev": 3.928}
{"bond": "C-H", "radicals_formed": "[CH]=CC(O)CC(=O)CC1CO1 + hydrogen atom ([H])", "enthalpy_of_homolysis_ev": 4.850}
{"bond": "C-H", "radicals_formed": "C=[C]C(O)CC(=O)CC1CO1 + hydrogen atom ([H])", "enthalpy_of_homolysis_ev": 4.764}
{"bond": "C-H", "radicals_formed": "C=C[C](O)CC(=O)CC1CO1 + hydrogen atom ([H])", "enthalpy_of_homolysis_ev": 3.445}
{"bond": "O-H", "radicals_formed": "C=CC([O])CC(=O)CC1CO1 + hydrogen atom ([H])", "enthalpy_of_homolysis_ev": 4.721}
{"bond": "C-H", "radicals_formed": "C=CC(O)[CH]C(=O)CC1CO1 + hydrogen atom ([H])", "enthalpy_of_homolysis_ev": 4.085}
{"bond": "C-H", "radicals_formed": "C=CC(O)CC(=O)[CH]C1CO1 + hydrogen atom ([H])", "enthalpy_of_homolysis_ev": 3.942}
{"bond": "C-H", "radicals_formed": "C=CC(O)CC(=O)C[C]1CO1 + hydrogen atom ([H])", "enthalpy_of_homolysis_ev": 4.433}
{"bond": "C-H", "radicals_formed": "C=CC(O)CC(=O)CC1[CH]O1 + hydrogen atom ([H])", "enthalpy_of_homolysis_ev": 4.515}

C=CC(O)CC(=O)CCc1ccccc1

{"bond": "C-C", "radicals_formed": "vinyl radical ([CH]=C) + O=C(C[CH]O)CCc1ccccc1", "enthalpy_of_homolysis_ev": 4.190}
{"bond": "C-O", "radicals_formed": "C=C[CH]CC(=O)CCc1ccccc1 + hydroxyl radical ([OH])", "enthalpy_of_homolysis_ev": 3.596}
{"bond": "C-C", "radicals_formed": "C=C[CH]O + [CH2]C(=O)CCc1ccccc1", "enthalpy_of_homolysis_ev": 2.944}
{"bond": "C-C", "radicals_formed": "[CH2]C(O)C=C + O=[C]CCc1ccccc1", "enthalpy_of_homolysis_ev": 3.777}
{"bond": "C-C", "radicals_formed": "C=CC(O)C[C]=O + [CH2]Cc1ccccc1", "enthalpy_of_homolysis_ev": 3.738}
{"bond": "C-C", "radicals_formed": "[CH2]C(=O)CC(O)C=C + benzyl radical ([CH2]c1ccccc1)", "enthalpy_of_homolysis_ev": 3.166}
{"bond": "C-C", "radicals_formed": "[CH2]CC(=O)CC(O)C=C + phenyl radical ([c]1ccccc1)", "enthalpy_of_homolysis_ev": 4.474}
{"bond": "C-H", "radicals_formed": "[CH]=CC(O)CC(=O)CCc1ccccc1 + hydrogen atom ([H])", "enthalpy_of_homolysis_ev": 4.843}
{"bond": "C-H", "radicals_formed": "C=[C]C(O)CC(=O)CCc1ccccc1 + hydrogen atom ([H])", "enthalpy_of_homolysis_ev": 4.763}
{"bond": "C-H", "radicals_formed": "C=C[C](O)CC(=O)CCc1ccccc1 + hydrogen atom ([H])", "enthalpy_of_homolysis_ev": 3.456}
{"bond": "O-H", "radicals_formed": "C=CC([O])CC(=O)CCc1ccccc1 + hydrogen atom ([H])", "enthalpy_of_homolysis_ev": 4.702}
{"bond": "C-H", "radicals_formed": "C=CC(O)[CH]C(=O)CCc1ccccc1 + hydrogen atom ([H])", "enthalpy_of_homolysis_ev": 4.093}
{"bond": "C-H", "radicals_formed": "C=CC(O)CC(=O)[CH]Cc1ccccc1 + hydrogen atom ([H])", "enthalpy_of_homolysis_ev": 4.013}
{"bond": "C-H", "radicals_formed": "C=CC(O)CC(=O)C[CH]c1ccccc1 + hydrogen atom ([H])", "enthalpy_of_homolysis_ev": 3.880}
{"bond": "C-H", "radicals_formed": "C=CC(O)CC(=O)CCc1[c]cccc1 + hydrogen atom ([H])", "enthalpy_of_homolysis_ev": 4.892}
{"bond": "C-H", "radicals_formed": "C=CC(O)CC(=O)CCc1c[c]ccc1 + hydrogen atom ([H])", "enthalpy_of_homolysis_ev": 4.886}
{"bond": "C-H", "radicals_formed": "C=CC(O)CC(=O)CCc1cc[c]cc1 + hydrogen atom ([H])", "enthalpy_of_homolysis_ev": 4.901}

C=CC(O)CC(=O)COc1ccccc1

{"bond": "C-C", "radicals_formed": "vinyl radical ([CH]=C) + O=C(C[CH]O)COc1ccccc1", "enthalpy_of_homolysis_ev": 4.141}
{"bond": "C-O", "radicals_formed": "C=C[CH]CC(=O)COc1ccccc1 + hydroxyl radical ([OH])", "enthalpy_of_homolysis_ev": 3.548}
{"bond": "C-C", "radicals_formed": "C=C[CH]O + [CH2]C(=O)COc1ccccc1", "enthalpy_of_homolysis_ev": 2.838}
{"bond": "C-C", "radicals_formed": "[CH2]C(O)C=C + O=[C]COc1ccccc1", "enthalpy_of_homolysis_ev": 3.759}
{"bond": "C-C", "radicals_formed": "C=CC(O)C[C]=O + [CH2]Oc1ccccc1", "enthalpy_of_homolysis_ev": 3.469}
{"bond": "C-O", "radicals_formed": "[CH2]C(=O)CC(O)C=C + phenoxy radical ([O]c1ccccc1)", "enthalpy_of_homolysis_ev": 2.539}
{"bond": "C-O", "radicals_formed": "C=CC(O)CC(=O)C[O] + phenyl radical ([c]1ccccc1)", "enthalpy_of_homolysis_ev": 4.404}
{"bond": "C-H", "radicals_formed": "[CH]=CC(O)CC(=O)COc1ccccc1 + hydrogen atom ([H])", "enthalpy_of_homolysis_ev": 4.816}
{"bond": "C-H", "radicals_formed": "C=[C]C(O)CC(=O)COc1ccccc1 + hydrogen atom ([H])", "enthalpy_of_homolysis_ev": 4.719}
{"bond": "C-H", "radicals_formed": "C=C[C](O)CC(=O)COc1ccccc1 + hydrogen atom ([H])", "enthalpy_of_homolysis_ev": 3.410}
{"bond": "O-H", "radicals_formed": "C=CC([O])CC(=O)COc1ccccc1 + hydrogen atom ([H])", "enthalpy_of_homolysis_ev": 4.652}
{"bond": "C-H", "radicals_formed": "C=CC(O)[CH]C(=O)COc1ccccc1 + hydrogen atom ([H])", "enthalpy_of_homolysis_ev": 4.003}
{"bond": "C-H", "radicals_formed": "C=CC(O)CC(=O)[CH]Oc1ccccc1 + hydrogen atom ([H])", "enthalpy_of_homolysis_ev": 3.737}
{"bond": "C-H", "radicals_formed": "C=CC(O)CC(=O)COc1[c]cccc1 + hydrogen atom ([H])", "enthalpy_of_homolysis_ev": 4.913}
{"bond": "C-H", "radicals_formed": "C=CC(O)CC(=O)COc1c[c]ccc1 + hydrogen atom ([H])", "enthalpy_of_homolysis_ev": 4.852}
{"bond": "C-H", "radicals_formed": "C=CC(O)CC(=O)COc1cc[c]cc1 + hydrogen atom ([H])", "enthalpy_of_homolysis_ev": 4.938}

C=CCC(=O)CC(O)CF

{"bond": "C-C", "radicals_formed": "vinyl radical ([CH]=C) + [CH2]C(=O)CC(O)CF", "enthalpy_of_homolysis_ev": 4.084}
{"bond": "C-C", "radicals_formed": "allyl radical ([CH2]C=C) + O=[C]CC(O)CF", "enthalpy_of_homolysis_ev": 3.056}
{"bond": "C-C", "radicals_formed": "C=CC[C]=O + [CH2]C(O)CF", "enthalpy_of_homolysis_ev": 3.719}
{"bond": "C-C", "radicals_formed": "[CH2]C(=O)CC=C + O[CH]CF", "enthalpy_of_homolysis_ev": 3.582}
{"bond": "C-O", "radicals_formed": "C=CCC(=O)C[CH]CF + hydroxyl radical ([OH])", "enthalpy_of_homolysis_ev": 4.238}
{"bond": "C-C", "radicals_formed": "C=CCC(=O)C[CH]O + [CH2]F", "enthalpy_of_homolysis_ev": 3.828}
{"bond": "C-F", "radicals_formed": "[CH2]C(O)CC(=O)CC=C + fluorine atom ([F])", "enthalpy_of_homolysis_ev": 4.911}
{"bond": "C-H", "radicals_formed": "[CH]=CCC(=O)CC(O)CF + hydrogen atom ([H])", "enthalpy_of_homolysis_ev": 4.831}
{"bond": "C-H", "radicals_formed": "C=[C]CC(=O)CC(O)CF + hydrogen atom ([H])", "enthalpy_of_homolysis_ev": 4.716}
{"bond": "C-H", "radicals_formed": "C=C[CH]C(=O)CC(O)CF + hydrogen atom ([H])", "enthalpy_of_homolysis_ev": 3.507}
{"bond": "C-H", "radicals_formed": "C=CCC(=O)[CH]C(O)CF + hydrogen atom ([H])", "enthalpy_of_homolysis_ev": 4.078}
{"bond": "C-H", "radicals_formed": "C=CCC(=O)C[C](O)CF + hydrogen atom ([H])", "enthalpy_of_homolysis_ev": 4.096}
{"bond": "O-H", "radicals_formed": "C=CCC(=O)CC([O])CF + hydrogen atom ([H])", "enthalpy_of_homolysis_ev": 4.721}
{"bond": "C-H", "radicals_formed": "C=CCC(=O)CC(O)[CH]F + hydrogen atom ([H])", "enthalpy_of_homolysis_ev": 4.383}

C=CCC(O)CC(=O)CF

{"bond": "C-C", "radicals_formed": "vinyl radical ([CH]=C) + [CH2]C(O)CC(=O)CF", "enthalpy_of_homolysis_ev": 4.407}
{"bond": "C-C", "radicals_formed": "allyl radical ([CH2]C=C) + O=C(CF)C[CH]O", "enthalpy_of_homolysis_ev": 3.146}
{"bond": "C-O", "radicals_formed": "C=CC[CH]CC(=O)CF + hydroxyl radical ([OH])", "enthalpy_of_homolysis_ev": 4.229}
{"bond": "C-C", "radicals_formed": "C=CC[CH]O + [CH2]C(=O)CF", "enthalpy_of_homolysis_ev": 3.523}
{"bond": "C-C", "radicals_formed": "[CH2]C(O)CC=C + O=[C]CF", "enthalpy_of_homolysis_ev": 3.791}
{"bond": "C-C", "radicals_formed": "C=CCC(O)C[C]=O + [CH2]F", "enthalpy_of_homolysis_ev": 3.643}
{"bond": "C-F", "radicals_formed": "[CH2]C(=O)CC(O)CC=C + fluorine atom ([F])", "enthalpy_of_homolysis_ev": 4.502}
{"bond": "C-H", "radicals_formed": "[CH]=CCC(O)CC(=O)CF + hydrogen atom ([H])", "enthalpy_of_homolysis_ev": 4.812}
{"bond": "C-H", "radicals_formed": "C=[C]CC(O)CC(=O)CF + hydrogen atom ([H])", "enthalpy_of_homolysis_ev": 4.669}
{"bond": "C-H", "radicals_formed": "C=C[CH]C(O)CC(=O)CF + hydrogen atom ([H])", "enthalpy_of_homolysis_ev": 3.769}
{"bond": "C-H", "radicals_formed": "C=CC[C](O)CC(=O)CF + hydrogen atom ([H])", "enthalpy_of_homolysis_ev": 4.076}
{"bond": "O-H", "radicals_formed": "C=CCC([O])CC(=O)CF + hydrogen atom ([H])", "enthalpy_of_homolysis_ev": 4.690}
{"bond": "C-H", "radicals_formed": "C=CCC(O)[CH]C(=O)CF + hydrogen atom ([H])", "enthalpy_of_homolysis_ev": 4.044}
{"bond": "C-H", "radicals_formed": "C=CCC(O)CC(=O)[CH]F + hydrogen atom ([H])", "enthalpy_of_homolysis_ev": 3.936}